# Torsional profiles (computed, isolated molecules, the rest relaxed at each angle, atoms numbered as in the SMILES, hydrogens last, machine-learned potential, ±0.1 kcal/mol)

## CO[SiH2]c1ccc(C)cc1

| C1-O2-Si3-C4 angle (degrees) | relative energy (kcal/mol) |
| --- | --- |
| -120 | 1.9 |
| -60 | 0.0 |
| 0 | 1.7 |
| 60 | 0.0 |
| 120 | 1.9 |
| 180 | 0.8 |

## C/C(O)=C/C#N

| C1-C2-O3-H10 angle (degrees) | relative energy (kcal/mol) |
| --- | --- |
| -120 | 6.5 |
| -60 | 7.2 |
| 0 | 4.2 |
| 60 | 7.2 |
| 120 | 6.5 |
| 180 | 0.0 |

## C#C[C@@H]1CCC=C[C@@H]1CC=C

| C8-C9-C10-C11 angle (degrees) | relative energy (kcal/mol) |
| --- | --- |
| -120 | 0.0 |
| -60 | 3.5 |
| 0 | 1.3 |
| 60 | 2.0 |
| 120 | 0.4 |
| 180 | 2.5 |

## N#CC/C=C/C=N

| C4-C5-C6-N7 angle (degrees) | relative energy (kcal/mol) |
| --- | --- |
| -120 | 4.4 |
| -60 | 3.6 |
| 0 | 3.1 |
| 60 | 3.6 |
| 120 | 4.4 |
| 180 | 0.0 |

## CC(C)(C)/C=C/C[SiH3]

| C5-C6-C7-Si8 angle (degrees) | relative energy (kcal/mol) |
| --- | --- |
| -120 | 0.2 |
| -60 | 1.4 |
| 0 | 1.3 |
| 60 | 1.4 |
| 120 | 0.2 |
| 180 | 3.2 |

## Cc1ccc(C2=CCC2)cc1

| C4-C5-C6-C7 angle (degrees) | relative energy (kcal/mol) |
| --- | --- |
| -120 | 2.9 |
| -60 | 2.9 |
| 0 | 0.0 |
| 60 | 2.9 |
| 120 | 2.9 |
| 180 | 0.0 |